Calculated geometry (isolated molecules, Å, at the energy minimum):

21
C8H8N4O
C 0.588 1.035 0.016
N 0.622 0.865 -2.063
H 0.221 0.757 3.342
H -0.237 -0.823 -3.388
C 0.155 0.528 2.287
H -1.136 -1.938 0.283
C -1.083 -1.552 2.994
N -0.035 -0.242 -1.708
N 1.021 1.669 -1.086
H -1.833 -1.009 3.570
N 0.607 0.532 -4.453
C -0.072 -0.156 -0.367
H 1.207 2.297 1.679
H -0.302 -1.865 3.687
C -0.516 -0.684 1.909
H 1.433 2.126 -3.509
O -0.065 -0.651 -4.337
C -0.634 -1.031 0.588
H -1.550 -2.442 2.579
C 0.903 1.195 -3.403
C 0.705 1.389 1.379

Structure: Cc1ccc2nn(/C=N\O)nc2c1

6
CH3NO
H 1.143 -0.868 0.381
H -1.110 -0.613 0.771
N -0.683 0.026 0.129
O 1.234 0.725 -0.870
C 0.644 -0.037 -0.138
H -1.228 0.766 -0.273

Structure: formamide, NC=O

24
C8H16
H 2.142 -1.453 -0.601
C 2.878 0.011 1.590
H 1.165 0.116 -2.301
H -1.229 1.691 0.061
H -1.275 -1.427 0.138
H 3.663 -0.681 1.286
H 1.273 1.151 0.712
C -2.004 1.185 0.635
C -0.740 -0.411 -1.675
H -3.504 -0.333 0.372
C 2.041 0.442 0.395
C 0.582 -0.325 -1.499
H -2.702 1.936 1.002
H 3.351 0.864 2.075
C -2.711 0.136 -0.212
H -1.525 0.722 1.500
C 1.368 -0.743 -0.295
H -3.193 0.615 -1.067
H 0.735 -1.263 0.424
H 2.669 0.969 -0.328
H -2.340 -1.725 -1.221
H 2.260 -0.495 2.332
H -1.146 -0.030 -2.607
C -1.757 -0.951 -0.716

Structure: CCC/C=C\CCC